Reaction energies (computed, isolated molecules, 298.15 K, machine-learned potential, ±1 kcal/mol):

| reaction | type | reaction enthalpy (kcal/mol) |
| --- | --- | --- |
| CCC1Cc2csc(S(N)(=O)=O)c2C1 + C = CC + CC1Cc2csc(S(N)(=O)=O)c2C1 | exchange of groups with methane | 2.7 |
| CCC1Cc2csc(S(N)(=O)=O)c2C1 + O[N+](=O)[O-] = CCC1Cc2c([N+](=O)[O-])sc(S(N)(=O)=O)c2C1 + O | nitration of the aromatic ring with nitric acid | -26.4 |
| CCC1Cc2csc(S(N)(=O)=O)c2C1 + ClCl = CCC1Cc2c(Cl)sc(S(N)(=O)=O)c2C1 + Cl | chlorination of the aromatic ring | -25.6 |
| CCC1Cc2csc(S(N)(=O)=O)c2C1 + ClCl = CCC1(Cl)Cc2csc(S(N)(=O)=O)c2C1 + Cl | chlorination of a saturated carbon | -32.6 |
| CCC1Cc2nnoc2C(Cl)C1COc1cc(O)nnn1 + ClCl = CCC1Cc2nnoc2C(Cl)C1COc1nnnc(O)c1Cl + Cl | chlorination of the aromatic ring | -23.8 |
| CCC1Cc2nnoc2C(Cl)C1COc1cc(O)nnn1 + ClCl = CCC1Cc2nnoc2C(Cl)C1(Cl)COc1cc(O)nnn1 + Cl | chlorination of a saturated carbon | -28.8 |
| CCC1Cc2nnoc2C(Cl)C1COc1cc(O)nnn1 = CCC1Cc2nnoc2C=C1COc1cc(O)nnn1 + Cl | loss of hydrogen chloride | 12.3 |
| CCC1Cc2nnoc2C(Cl)C1COc1cc(O)nnn1 + O = CCC1Cc2nnoc2C(O)C1COc1cc(O)nnn1 + Cl | exchange of chlorine for hydroxyl | 3.0 |